Calculated acidities (isolated molecules, 298.15 K, from a machine-learned potential, ±0.6 kcal/mol)

C=CC(OC(=O)CC#N)SC:

| ion formed | atom | deprotonation enthalpy (kcal/mol) |
| --- | --- | --- |
| C=CC(OC(=O)[CH-]C#N)SC | C | 333.9 |

C=CC(OC(=O)CC(=O)O)c1ccc(N)cc1:

| ion formed | atom | deprotonation enthalpy (kcal/mol) |
| --- | --- | --- |
| C=CC(OC(=O)[CH-]C(=O)O)c1ccc(N)cc1 | C | 334.3 |
| C=CC(OC(=O)CC(=O)[O-])c1ccc(N)cc1 | O | 334.5 |
| C=CC(OC(=O)CC(=O)O)c1ccc([NH-])cc1 | N | 353.2 |

C=CC(OC(=O)CC(C)(C)C)c1ccc(Cl)cc1:

| ion formed | atom | deprotonation enthalpy (kcal/mol) |
| --- | --- | --- |
| C=CC(OC(=O)[CH-]C(C)(C)C)c1ccc(Cl)cc1 | C | 362.0 |

C=CC(OC(=O)CC(C)(C)C)c1ccc(F)cc1:

| ion formed | atom | deprotonation enthalpy (kcal/mol) |
| --- | --- | --- |
| C=CC(OC(=O)[CH-]C(C)(C)C)c1ccc(F)cc1 | C | 363.6 |

C=CC(OC(=O)CC(C)=O)C1CCC1:

| ion formed | atom | deprotonation enthalpy (kcal/mol) |
| --- | --- | --- |
| C=CC(OC(=O)[CH-]C(C)=O)C1CCC1 | C | 339.7 |
| C=CC(OC(=O)CC([CH2-])=O)C1CCC1 | C | 358.2 |

C=CC(OC(=O)CC(C)=O)P(C)C:

| ion formed | atom | deprotonation enthalpy (kcal/mol) |
| --- | --- | --- |
| C=CC(OC(=O)[CH-]C(C)=O)P(C)C | C | 338.6 |
| C=CC(OC(=O)CC([CH2-])=O)P(C)C | C | 353.3 |

C=CC(OC(=O)CC(C)C)C(C)C:

| ion formed | atom | deprotonation enthalpy (kcal/mol) |
| --- | --- | --- |
| C=CC(OC(=O)[CH-]C(C)C)C(C)C | C | 367.0 |

C=CC(OC(=O)CC(F)(F)F)C(C)=O:

| ion formed | atom | deprotonation enthalpy (kcal/mol) |
| --- | --- | --- |
| C=CC(OC(=O)[CH-]C(F)(F)F)C(C)=O | C | 341.9 |
| C=C[C-](OC(=O)CC(F)(F)F)C(C)=O | C | 342.2 |
| C=CC(OC(=O)CC(F)(F)F)C([CH2-])=O | C | 353.2 |

C=CC(OC(=O)CC(F)F)OC(F)(F)F:

| ion formed | atom | deprotonation enthalpy (kcal/mol) |
| --- | --- | --- |
| C=CC(OC(=O)[CH-]C(F)F)OC(F)(F)F | C | 342.1 |

C=CC(OC(=O)CC(N)=O)Oc1ccccc1:

| ion formed | atom | deprotonation enthalpy (kcal/mol) |
| --- | --- | --- |
| C=CC(OC(=O)[CH-]C(N)=O)Oc1ccccc1 | C | 336.4 |
| C=CC(OC(=O)CC([NH-])=O)Oc1ccccc1 | N | 348.6 |

C=CC(OC(=O)CC)C(F)(F)F:

| ion formed | atom | deprotonation enthalpy (kcal/mol) |
| --- | --- | --- |
| C=CC(OC(=O)[CH-]C)C(F)(F)F | C | 361.0 |

C=CC(OC(=O)CC)c1ccc(Cl)cc1:

| ion formed | atom | deprotonation enthalpy (kcal/mol) |
| --- | --- | --- |
| C=CC(OC(=O)[CH-]C)c1ccc(Cl)cc1 | C | 364.4 |